Bond dissociation enthalpy by substituent (calculated, gas phase, 298.15 K, from a machine-learned potential, ±0.6 kcal/mol):

| substituent | molecule | product | bond dissociation enthalpy (kcal/mol) |
| --- | --- | --- | --- |
| trimethylsilyl | C[Si](C)(C)c1ccc(OC(F)(F)F)cc1 | C[Si](C)(C)c1c[c]c(OC(F)(F)F)cc1 + [H] | 113.4 |
| ethynyl | C#Cc1ccc(OC(F)(F)F)cc1 | C#Cc1c[c]c(OC(F)(F)F)cc1 + [H] | 114.1 |
| H | FC(F)(F)Oc1ccccc1 (trifluoromethoxybenzene) | FC(F)(F)Oc1[c]cccc1 + [H] | 113.9 |
| 4-pyridyl | FC(F)(F)Oc1ccc(-c2ccncc2)cc1 | FC(F)(F)Oc1[c]cc(-c2ccncc2)cc1 + [H] | 114.0 |
| amino | Nc1ccc(OC(F)(F)F)cc1 | Nc1c[c]c(OC(F)(F)F)cc1 + [H] | 113.8 |
| methoxymethyl | COCc1ccc(OC(F)(F)F)cc1 | COCc1c[c]c(OC(F)(F)F)cc1 + [H] | 113.7 |